**Tautomeric equilibria (calculated, gas phase, 298.15 K, from a machine-learned potential, ±0.018 eV)**

{"tautomer_a": "NCC(O)=C(O)OCC(N)=O", "tautomer_b": "NCC(O)C(=O)OCC(N)=O", "delta_h_a_to_b_ev": -1.215, "delta_g_a_to_b_ev": -1.168, "b_at_equilibrium": ">99"}
{"tautomer_a": "N=C(O)COC(O)=C(O)CN", "tautomer_b": "NCC(O)C(=O)OCC(N)=O", "delta_h_a_to_b_ev": -1.748, "delta_g_a_to_b_ev": -1.695, "b_at_equilibrium": ">99"}
{"tautomer_a": "N=C(O)COC(=O)C(O)CN", "tautomer_b": "NCC(O)C(=O)OCC(N)=O", "delta_h_a_to_b_ev": -0.793, "delta_g_a_to_b_ev": -0.744, "b_at_equilibrium": ">99"}
{"tautomer_a": "NC=C(O)C(O)OCC(N)=O", "tautomer_b": "NCC(O)C(=O)OCC(N)=O", "delta_h_a_to_b_ev": -1.054, "delta_g_a_to_b_ev": -0.991, "b_at_equilibrium": ">99"}
{"tautomer_a": "N=CC(O)C(O)OCC1CC1", "tautomer_b": "NCC(O)C(=O)OCC1CC1", "delta_h_a_to_b_ev": -0.878, "delta_g_a_to_b_ev": -0.894, "b_at_equilibrium": ">99"}
{"tautomer_a": "NCC(O)=C(O)OCC1CC1", "tautomer_b": "NCC(O)C(=O)OCC1CC1", "delta_h_a_to_b_ev": -1.064, "delta_g_a_to_b_ev": -1.086, "b_at_equilibrium": ">99"}
{"tautomer_a": "NC=C(O)C(O)OCC1CC1", "tautomer_b": "NCC(O)C(=O)OCC1CC1", "delta_h_a_to_b_ev": -0.944, "delta_g_a_to_b_ev": -0.928, "b_at_equilibrium": ">99"}
{"tautomer_a": "NCC(=O)C(O)OCC1CC1", "tautomer_b": "NCC(O)C(=O)OCC1CC1", "delta_h_a_to_b_ev": -0.647, "delta_g_a_to_b_ev": -0.613, "b_at_equilibrium": ">99"}
{"tautomer_a": "NCC(O)=C(O)OCC=O", "tautomer_b": "NCC(O)C(=O)OCC=O", "delta_h_a_to_b_ev": -1.031, "delta_g_a_to_b_ev": -1.042, "b_at_equilibrium": ">99"}
{"tautomer_a": "NCC(=O)C(O)OCC=O", "tautomer_b": "NCC(O)C(=O)OCC=O", "delta_h_a_to_b_ev": -0.682, "delta_g_a_to_b_ev": -0.620, "b_at_equilibrium": ">99"}
{"tautomer_a": "NC=C(O)C(O)OCC=O", "tautomer_b": "NCC(O)C(=O)OCC=O", "delta_h_a_to_b_ev": -0.997, "delta_g_a_to_b_ev": -0.936, "b_at_equilibrium": ">99"}
{"tautomer_a": "NCC(=O)C(O)OC=CO", "tautomer_b": "NCC(O)C(=O)OCC=O", "delta_h_a_to_b_ev": -0.927, "delta_g_a_to_b_ev": -0.859, "b_at_equilibrium": ">99"}
{"tautomer_a": "NCC(O)=C(O)OCCO", "tautomer_b": "NCC(O)C(=O)OCCO", "delta_h_a_to_b_ev": -1.230, "delta_g_a_to_b_ev": -1.160, "b_at_equilibrium": ">99"}
{"tautomer_a": "N=CC(O)C(O)OCCO", "tautomer_b": "NCC(O)C(=O)OCCO", "delta_h_a_to_b_ev": -1.040, "delta_g_a_to_b_ev": -0.978, "b_at_equilibrium": ">99"}
{"tautomer_a": "NC=C(O)C(O)OCCO", "tautomer_b": "NCC(O)C(=O)OCCO", "delta_h_a_to_b_ev": -1.086, "delta_g_a_to_b_ev": -1.014, "b_at_equilibrium": ">99"}
{"tautomer_a": "NCC(=O)C(O)OCCO", "tautomer_b": "NCC(O)C(=O)OCCO", "delta_h_a_to_b_ev": -0.810, "delta_g_a_to_b_ev": -0.709, "b_at_equilibrium": ">99"}
{"tautomer_a": "NCC(=O)C(O)OCCl", "tautomer_b": "NCC(O)C(=O)OCCl", "delta_h_a_to_b_ev": -0.503, "delta_g_a_to_b_ev": -0.474, "b_at_equilibrium": ">99"}
{"tautomer_a": "NC=C(O)C(O)OCCl", "tautomer_b": "NCC(O)C(=O)OCCl", "delta_h_a_to_b_ev": -0.776, "delta_g_a_to_b_ev": -0.765, "b_at_equilibrium": ">99"}
{"tautomer_a": "N=CC(O)C(O)OCCl", "tautomer_b": "NCC(O)C(=O)OCCl", "delta_h_a_to_b_ev": -0.833, "delta_g_a_to_b_ev": -0.881, "b_at_equilibrium": ">99"}
{"tautomer_a": "NCC(O)=C(O)OCCl", "tautomer_b": "NCC(O)C(=O)OCCl", "delta_h_a_to_b_ev": -0.937, "delta_g_a_to_b_ev": -0.937, "b_at_equilibrium": ">99"}
{"tautomer_a": "N=CC(O)C(O)OCF", "tautomer_b": "NCC(O)C(=O)OCF", "delta_h_a_to_b_ev": -0.684, "delta_g_a_to_b_ev": -0.710, "b_at_equilibrium": ">99"}
{"tautomer_a": "NCC(O)=C(O)OCF", "tautomer_b": "NCC(O)C(=O)OCF", "delta_h_a_to_b_ev": -0.916, "delta_g_a_to_b_ev": -0.929, "b_at_equilibrium": ">99"}
{"tautomer_a": "NCC(=O)C(O)OCF", "tautomer_b": "NCC(O)C(=O)OCF", "delta_h_a_to_b_ev": -0.469, "delta_g_a_to_b_ev": -0.445, "b_at_equilibrium": ">99"}
{"tautomer_a": "NC=C(O)C(O)OCF", "tautomer_b": "NCC(O)C(=O)OCF", "delta_h_a_to_b_ev": -0.814, "delta_g_a_to_b_ev": -0.817, "b_at_equilibrium": ">99"}
{"tautomer_a": "N=CC(O)C(O)OCO", "tautomer_b": "NCC(O)C(=O)OCO", "delta_h_a_to_b_ev": -0.890, "delta_g_a_to_b_ev": -0.883, "b_at_equilibrium": ">99"}
{"tautomer_a": "NCC(=O)C(O)OCO", "tautomer_b": "NCC(O)C(=O)OCO", "delta_h_a_to_b_ev": -0.669, "delta_g_a_to_b_ev": -0.626, "b_at_equilibrium": ">99"}
{"tautomer_a": "NCC(O)=C(O)OCO", "tautomer_b": "NCC(O)C(=O)OCO", "delta_h_a_to_b_ev": -1.064, "delta_g_a_to_b_ev": -1.064, "b_at_equilibrium": ">99"}
{"tautomer_a": "NC=C(O)C(O)OCO", "tautomer_b": "NCC(O)C(=O)OCO", "delta_h_a_to_b_ev": -0.965, "delta_g_a_to_b_ev": -0.951, "b_at_equilibrium": ">99"}
{"tautomer_a": "NCCOC(O)C(=O)Br", "tautomer_b": "NCCOC(=O)C(O)Br", "delta_h_a_to_b_ev": -0.517, "delta_g_a_to_b_ev": -0.488, "b_at_equilibrium": ">99"}
{"tautomer_a": "NCCOC(O)=C(O)Br", "tautomer_b": "NCCOC(=O)C(O)Br", "delta_h_a_to_b_ev": -1.261, "delta_g_a_to_b_ev": -1.278, "b_at_equilibrium": ">99"}
{"tautomer_a": "NCCOC(O)C(=O)Cl", "tautomer_b": "NCCOC(=O)C(O)Cl", "delta_h_a_to_b_ev": -0.474, "delta_g_a_to_b_ev": -0.450, "b_at_equilibrium": ">99"}
{"tautomer_a": "NCCOC(O)=C(O)Cl", "tautomer_b": "NCCOC(=O)C(O)Cl", "delta_h_a_to_b_ev": -1.121, "delta_g_a_to_b_ev": -1.156, "b_at_equilibrium": ">99"}
{"tautomer_a": "NCCOC(O)C(=O)S", "tautomer_b": "NCCOC(=O)C(O)S", "delta_h_a_to_b_ev": -0.335, "delta_g_a_to_b_ev": -0.378, "b_at_equilibrium": ">99"}
{"tautomer_a": "NCCOC(O)C(O)=S", "tautomer_b": "NCCOC(=O)C(O)S", "delta_h_a_to_b_ev": -0.532, "delta_g_a_to_b_ev": -0.551, "b_at_equilibrium": ">99"}
{"tautomer_a": "NCCOC(O)=C(O)S", "tautomer_b": "NCCOC(=O)C(O)S", "delta_h_a_to_b_ev": -1.012, "delta_g_a_to_b_ev": -1.056, "b_at_equilibrium": ">99"}
{"tautomer_a": "NCCOC(O)=C(O)c1ccccc1", "tautomer_b": "NCCOC(=O)C(O)c1ccccc1", "delta_h_a_to_b_ev": -0.903, "delta_g_a_to_b_ev": -0.927, "b_at_equilibrium": ">99"}
{"tautomer_a": "NCCOC(O)C(=O)c1ccccc1", "tautomer_b": "NCCOC(=O)C(O)c1ccccc1", "delta_h_a_to_b_ev": -0.489, "delta_g_a_to_b_ev": -0.481, "b_at_equilibrium": ">99"}
{"tautomer_a": "NCOC(O)=C(O)Br", "tautomer_b": "NCOC(=O)C(O)Br", "delta_h_a_to_b_ev": -1.304, "delta_g_a_to_b_ev": -1.323, "b_at_equilibrium": ">99"}
{"tautomer_a": "NCOC(O)C(=O)Br", "tautomer_b": "NCOC(=O)C(O)Br", "delta_h_a_to_b_ev": -0.515, "delta_g_a_to_b_ev": -0.495, "b_at_equilibrium": ">99"}